## Computed enthalpies of isomers (isolated molecules, 298.15 K)

### C9H13NSi (±0.02 eV)

isomer	relative enthalpy (eV)
[SiH3]/C=N/CCc1ccccc1	0.442
C/N=C(\[SiH3])Cc1ccccc1	0.406
[SiH3][N@]1C[C@@H]1Cc1ccccc1	0.272
Cc1ccc(/C=N/C[SiH3])cc1	0.086
C#Cc1cc[nH]c1[Si](C)(C)C	0.024
C=C(C)[SiH2]Cc1ccncc1	0.000

### C10H21FN2O3SSi (±0.012 eV)

isomer	relative enthalpy (eV)
C[C@]12C[C@H](S(N)(=O)=O)[C@@H](F)O[C@@H]1CN2[Si](C)(C)C	0.842
C[C@]12C[C@@H](S(N)(=O)=O)[C@H](F)O[C@H]1CN2[Si](C)(C)C	0.048
C[C@]12C[C@H](S(N)(=O)=O)[C@@H](F)O[C@H]1CN2[Si](C)(C)C	0.029
C[C@]12C[C@H](S(N)(=O)=O)[C@H](F)O[C@H]1CN2[Si](C)(C)C	0.000

### C14H20N4O (±0.013 eV)

isomer	relative enthalpy (eV)
c1cnc(/N=N/[C@]23CCCCO[C@H]2CCCC3)cn1	0.074
c1cnc(/N=N/[C@]23CCCCO[C@@H]2CCCC3)cn1	0.000

### C10H10N2O (±0.01 eV)

isomer	relative enthalpy (eV)
NC(=O)/C=C\C=C/c1ccncc1	0.240
NC(=O)/C=C/C=C\c1ccncc1	0.114
NC(=O)/C=C\C=C\c1ccncc1	0.039
NC(=O)/C=C/C=C/c1ccncc1	0.000

### C13H25N3O2S (±0.013 eV)

isomer	relative enthalpy (eV)
CS[C@H]1CCO[C@]1(NN)NC(=O)[C@H]1CCC[C@H](C)C1	0.141
CS[C@H]1CCO[C@]1(NN)NC(=O)[C@@H]1CCC[C@H](C)C1	0.091
CS[C@H]1CCO[C@]1(NN)NC(=O)[C@H]1CCC[C@@H](C)C1	0.000

### C6H11FO (±0.016 eV)

isomer	relative enthalpy (eV)
COC[C@H]1CC[C@@H]1F	0.865
OC[C@H]1CC[C@@H]1CF	0.523
CO[C@H]1CC[C@H](F)C1	0.000

### C5H9NO2 (±0.016 eV)

isomer	relative enthalpy (eV)
CC/C=N/OC(C)=O	1.532
C=CCOC(=N)CO	1.405
CC(=O)N/C=C(/C)O	0.000

### C16H15N3S (±0.013 eV)

isomer	relative enthalpy (eV)
CC(C)c1ncnc2sc(/C=C\c3ccccc3)nc12	0.173
CC(C)c1ncnc2sc(/C=C/c3ccccc3)nc12	0.000